# Bond lengths and angles of N#CCC(=O)/C=C(\O)[C@@H]1CO1 (calculated, isolated molecules, atoms numbered as in the SMILES, hydrogens last)

bond,length (Å)
N1#C2,1.156
C2-C3,1.459
C3-C4,1.524
C4=O5,1.237
C4-C6,1.433
C6=C7,1.363
C7-O8,1.320
C7-C9,1.480
C9-C10,1.469
C10-O11,1.425
O11-C9,1.418

angle,value (degrees)
N1-C2-C3,179.0
C2-C3-C4,114.5
C3-C4-O5,116.8
C3-C4-C6,119.9
O5-C4-C6,123.3
C4-C6-C7,119.2
C6-C7-O8,123.8
C6-C7-C9,123.2
O8-C7-C9,113.0
C7-C9-C10,119.9
C7-C9-O11,116.2
C10-C9-O11,59.1
C9-C10-O11,58.7
C10-O11-C9,62.2